## Bonds broken and formed (computed, isolated molecules, 298.15 K, bond dissociation enthalpies in kcal/mol, ±0.5 kcal/mol)

CS(=O)C1C(=O)NC1CN + chloromethane, CCl -> methylamine, CN + CS(=O)C1C(=O)NC1CCl: ΔH 2.5 kcal/mol
  broken: N-C in CS(=O)C1C(=O)NC1CN 87.2, C-Cl in chloromethane, CCl 83.6
  formed: N-C in methylamine, CN 84.2, C-Cl in CS(=O)C1C(=O)NC1CCl 84.1